Conformers of C1C[C@H]2OCS[C@H]2C1, calculated (isolated molecules, atoms numbered as in the SMILES, hydrogens last, ±0.004 eV):

conformer: shape | ΔE (eV)
- 1: differs in other angles | 0.000
- 2: differs in other angles | 0.040
- 3: differs in other angles | 0.046
- 4: differs in other angles | 0.062